**Computed geometry of C1CS[C@]23CCOC[C@@H]2CC[C@H]3C1, C11H18OS (isolated molecules, Å, at the energy minimum)**

31
C1CS[C@]23CCOC[C@@H]2CC[C@H]3C1 C11H18OS
C -2.7642 -0.5383 -0.4150
C -1.8156 -1.4578 -1.1942
S -0.2126 -1.8668 -0.4167
C 0.2351 -0.1152 -0.0629
C 0.5602 0.5599 -1.4006
C 1.8546 -0.0673 -1.9490
O 2.9585 -0.0807 -1.0488
C 2.6737 -0.6332 0.2374
C 1.4986 0.1465 0.7771
C 1.0289 0.3058 2.2174
C -0.2131 1.1918 1.9658
C -0.9003 0.3773 0.8687
C -2.1451 0.7712 0.1024
H -3.1454 -1.0862 0.4492
H -3.6183 -0.3289 -1.0631
H -1.6141 -1.0418 -2.1808
H -2.2931 -2.4245 -1.3508
H -0.2141 0.4314 -2.1575
H 0.6899 1.6339 -1.2454
H 2.2033 0.4941 -2.8136
H 1.6319 -1.0894 -2.2643
H 3.5787 -0.4871 0.8245
H 2.4693 -1.7070 0.1632
H 1.7701 1.1741 0.5082
H 1.7802 0.7806 2.8471
H 0.7292 -0.6373 2.6785
H -0.8524 1.3039 2.8410
H 0.1004 2.1863 1.6387
H -1.1919 -0.5235 1.4171
H -2.8697 1.2746 0.7450
H -1.9125 1.4537 -0.7186

Rotational constants (GHz): 1.057, 0.702, 0.545